# Bond lengths and angles, calculated (isolated molecules, atoms numbered as in the SMILES, hydrogens last)

## C[C@H](/N=C/[C@]1(S(N)(=O)=O)CCC[C@@H]1C(=O)O)C(=O)c1ncsn1

bond	length (Å)
C1-C2	1.515
C2-N3	1.481
N3=C4	1.270
C4-C5	1.509
C5-S6	1.812
S6-N7	1.624
S6=O8	1.430
S6=O9	1.424
C5-C10	1.554
C10-C11	1.527
C11-C12	1.524
C12-C13	1.528
C13-C14	1.506
C14=O15	1.211
C14-O16	1.336
C2-C17	1.521
C17=O18	1.207
C17-C19	1.502
C19:N20	1.368
N20:C21	1.308
C21:S22	1.700
S22:N23	1.639
C13-C5	1.575
N23:C19	1.315

angle	value (degrees)
C1-C2-N3	113.6
C1-C2-C17	112.3
N3-C2-C17	105.7
C2-N3-C4	116.8
N3-C4-C5	123.4
C4-C5-S6	112.1
C4-C5-C10	110.9
C4-C5-C13	111.4
S6-C5-C10	108.0
S6-C5-C13	109.7
C10-C5-C13	104.4
C5-S6-N7	107.3
C5-S6-O8	105.7
C5-S6-O9	106.9

## C[C@H](/N=C\[C@]1(S(N)(=O)=O)CCC[C@H]1C(=O)O)C(=O)c1ncsn1

bond	length (Å)
C1-C2	1.529
C2-N3	1.451
N3=C4	1.269
C4-C5	1.524
C5-S6	1.835
S6-N7	1.612
S6=O8	1.432
S6=O9	1.430
C5-C10	1.544
C10-C11	1.530
C11-C12	1.538
C12-C13	1.542
C13-C14	1.505
C14=O15	1.208
C14-O16	1.339
C2-C17	1.520
C17=O18	1.208
C17-C19	1.500
C19:N20	1.365
N20:C21	1.304
C21:S22	1.709
S22:N23	1.638
C13-C5	1.549
N23:C19	1.318

angle	value (degrees)
C1-C2-N3	107.9
C1-C2-C17	109.9
N3-C2-C17	109.2
C2-N3-C4	123.4
N3-C4-C5	132.1
C4-C5-S6	109.4
C4-C5-C10	116.3
C4-C5-C13	110.4
S6-C5-C10	108.3
S6-C5-C13	111.4
C10-C5-C13	100.7
C5-S6-N7	109.2
C5-S6-O8	106.2
C5-S6-O9	105.8

## C[C@H](/N=C\c1c[nH]nn1)Oc1cccc(Cl)c1

bond	length (Å)
C1-C2	1.511
C2-N3	1.448
N3=C4	1.272
C4-C5	1.465
C5:C6	1.378
C6:N7	1.344
N7:N8	1.343
N8:N9	1.297
C2-O10	1.420
O10-C11	1.357
C11:C12	1.397
C12:C13	1.384
C13:C14	1.394
C14:C15	1.383
C15-Cl16	1.736
C15:C17	1.391
N9:C5	1.370
C17:C11	1.393

angle	value (degrees)
C1-C2-N3	110.0
C1-C2-O10	106.4
N3-C2-O10	108.0
C2-N3-C4	121.3
N3-C4-C5	130.6
C4-C5-C6	125.7
C4-C5-N9	126.4
C6-C5-N9	107.8
C5-C6-N7	104.1
C6-N7-N8	111.6
N7-N8-N9	107.1
N8-N9-C5	109.3
C2-O10-C11	117.7
O10-C11-C12	115.7

## C[C@H](/N=C\c1ccc2ncncc2c1)c1ccccc1S(N)(=O)=O

bond	length (Å)
C1-C2	1.526
C2-N3	1.462
N3=C4	1.274
C4-C5	1.485
C5:C6	1.420
C6:C7	1.369
C7:C8	1.414
C8:N9	1.362
N9:C10	1.310
C10:N11	1.362
N11:C12	1.312
C12:C13	1.413
C13:C14	1.412
C2-C15	1.516
C15:C16	1.395
C16:C17	1.388
C17:C18	1.390
C18:C19	1.387
C19:C20	1.395
C20-S21	1.770
S21-N22	1.653
S21=O23	1.428
S21=O24	1.430
C14:C5	1.374
C20:C15	1.401
C13:C8	1.410

angle	value (degrees)
C1-C2-N3	108.9
C1-C2-C15	110.4
N3-C2-C15	107.6
C2-N3-C4	119.8
N3-C4-C5	128.9
C4-C5-C6	118.0
C4-C5-C14	122.6
C6-C5-C14	119.4
C5-C6-C7	121.5
C6-C7-C8	119.6
C7-C8-N9	119.8
C7-C8-C13	119.1
N9-C8-C13	121.1
C8-N9-C10	116.4

## C[C@H](/N=C/c1cccc(CN)c1)Oc1ccccc1

bond	length (Å)
C1-C2	1.513
C2-N3	1.445
N3=C4	1.272
C4-C5	1.468
C5:C6	1.392
C6:C7	1.392
C7:C8	1.387
C8:C9	1.400
C9-C10	1.507
C10-N11	1.462
C9:C12	1.387
C2-O13	1.423
O13-C14	1.367
C14:C15	1.393
C15:C16	1.394
C16:C17	1.387
C17:C18	1.393
C18:C19	1.386
C12:C5	1.398
C19:C14	1.395

angle	value (degrees)
C1-C2-N3	109.2
C1-C2-O13	106.4
N3-C2-O13	115.6
C2-N3-C4	119.0
N3-C4-C5	122.1
C4-C5-C6	118.9
C4-C5-C12	121.6
C6-C5-C12	119.5
C5-C6-C7	120.1
C6-C7-C8	120.1
C7-C8-C9	120.4
C8-C9-C10	120.3
C8-C9-C12	119.2
C10-C9-C12	120.5

## C[C@H](/N=C\c1cccc(CN)c1)Oc1ccccc1

bond	length (Å)
C1-C2	1.514
C2-N3	1.442
N3=C4	1.273
C4-C5	1.487
C5:C6	1.393
C6:C7	1.388
C7:C8	1.391
C8:C9	1.393
C9-C10	1.508
C10-N11	1.460
C9:C12	1.392
C2-O13	1.422
O13-C14	1.363
C14:C15	1.393
C15:C16	1.394
C16:C17	1.388
C17:C18	1.395
C18:C19	1.385
C12:C5	1.394
C19:C14	1.395

angle	value (degrees)
C1-C2-N3	109.5
C1-C2-O13	106.3
N3-C2-O13	117.8
C2-N3-C4	125.5
N3-C4-C5	131.4
C4-C5-C6	122.5
C4-C5-C12	117.7
C6-C5-C12	119.7
C5-C6-C7	119.7
C6-C7-C8	120.2
C7-C8-C9	120.7
C8-C9-C10	120.4
C8-C9-C12	118.8
C10-C9-C12	120.8